Computed positions (pm) and forces (nN, ±0.014), one bond to hydrogen stretched or pressed. Atoms in the order of the SMILES, hydrogens last

molecule             bond     relaxed length (pm)  length (pm)  force on H, away from its neighbour (nN)  energy above the relaxed shape (zJ)
C=CC/C=C\CC(C)C      C9–H25   109.3                120.0        -4.148                                    25
C/N=C/c1ccc(OC)cc1   C11–H22  108.3                99.6         6.166                                     25
CC#CCOCOCS(C)(=O)=O  C6–H19   108.8                95.7         10.297                                    59

## C=CC/C=C\CC(C)C

25
positions, forces
C -130.4 -309.8 232.2 0.028 -0.064 -0.030
C -96.2 -204.0 158.9 -0.003 0.063 0.007
C -26.6 -211.7 26.0 0.016 -0.010 0.018
C 109.8 -149.1 32.4 0.008 0.020 -0.014
C 151.9 -40.5 -33.3 0.029 -0.010 0.013
C 74.3 44.7 -128.7 -0.026 -0.041 0.009
C 51.0 187.0 -76.7 -0.210 -0.069 -0.044
C -36.3 186.3 48.1 -0.030 -0.031 0.020
C -11.7 273.1 -185.5 -3.244 -1.376 -0.941
H -179.3 -298.7 327.8 -0.016 0.007 0.028
H -110.2 -410.5 197.9 -0.012 0.032 0.010
H -117.0 -104.2 196.2 0.006 -0.021 -0.013
H -17.3 -316.7 -2.7 -0.001 -0.015 -0.003
H -87.5 -162.7 -49.9 -0.015 0.010 -0.016
H 179.4 -197.8 99.8 0.002 -0.005 0.001
H 254.0 -8.0 -15.0 -0.024 -0.005 -0.002
H 129.2 50.9 -223.1 0.004 0.004 -0.001
H -22.7 -0.1 -151.8 0.028 0.027 0.000
H 148.4 229.6 -50.5 -0.002 0.037 -0.037
H -51.9 287.5 85.5 0.007 -0.002 -0.003
H 8.3 126.8 127.7 0.006 0.009 -0.004
H -134.3 143.7 25.0 0.033 0.017 -0.001
H -26.3 375.5 -151.3 -0.157 -0.041 -0.021
H 50.7 275.7 -274.9 -0.131 -0.063 -0.050
H -118.9 229.2 -216.8 3.704 1.530 1.071

## C/N=C/c1ccc(OC)cc1

22
positions, forces
C 46.2 -398.2 -202.6 0.016 0.001 0.018
N 73.1 -262.7 -159.6 -0.030 0.018 0.015
C -12.9 -208.3 -83.4 0.011 0.018 0.001
C 1.2 -71.7 -32.2 0.094 0.098 -0.023
C 111.4 8.2 -65.6 -0.020 -0.016 -0.007
C 122.3 136.4 -16.2 -0.014 -0.015 0.013
C 23.1 188.2 68.2 0.002 0.013 0.001
O 43.5 315.3 111.0 -0.002 0.015 0.014
C -55.0 370.9 196.1 0.031 0.027 0.017
C -86.7 110.2 102.4 0.100 0.078 -0.030
C -96.4 -19.3 51.5 4.675 3.263 -1.466
H 42.7 -401.1 -311.5 -0.003 0.004 -0.007
H 128.5 -462.4 -171.3 -0.007 -0.003 -0.004
H -47.6 -438.2 -162.7 -0.003 -0.006 -0.004
H -103.4 -262.1 -51.9 0.003 -0.013 -0.001
H 187.2 -32.6 -130.8 0.036 -0.001 -0.016
H 206.5 199.4 -40.9 0.011 0.007 -0.011
H -63.7 314.0 288.8 0.007 -0.007 -0.004
H -152.1 374.7 146.6 -0.023 0.003 -0.016
H -21.6 471.6 218.4 -0.010 -0.016 0.000
H -164.2 147.8 167.4 0.001 -0.011 -0.011
H -175.1 -75.3 76.0 -4.876 -3.455 1.519

## CC#CCOCOCS(C)(=O)=O

24
positions, forces
C -60.1 261.7 170.7 -0.018 -0.026 0.003
C 14.0 236.8 47.6 0.019 -0.003 -0.008
C 74.8 214.5 -54.2 -0.003 0.002 0.007
C 145.4 178.4 -177.3 0.008 0.029 -0.004
O 172.4 38.9 -186.2 0.166 0.155 0.027
C 57.7 -41.6 -195.1 0.609 3.708 9.098
O 73.5 -154.1 -111.9 -0.015 -0.046 0.259
C 75.2 -123.5 24.3 0.006 -0.022 -0.023
S -89.0 -128.4 96.3 0.029 -0.077 0.012
C -134.7 -298.1 80.0 0.012 0.025 0.013
O -73.7 -97.1 235.6 0.001 0.010 0.015
O -178.2 -50.8 15.0 -0.027 0.031 -0.035
H -100.4 168.2 209.3 0.007 0.005 0.001
H -142.9 329.8 152.3 -0.015 0.006 -0.006
H 4.5 305.4 246.5 0.011 0.012 0.012
H 88.0 211.7 -264.2 0.004 0.003 0.019
H 242.7 226.6 -181.2 0.007 0.003 -0.003
H -31.4 14.8 -166.8 0.023 0.049 0.132
H 49.5 -77.7 -283.4 -0.812 -3.857 -9.513
H 113.0 -23.4 46.0 0.010 -0.004 -0.012
H 134.9 -197.8 76.9 -0.006 0.007 0.014
H -69.1 -358.6 142.0 0.001 -0.010 -0.006
H -127.4 -325.7 -24.8 -0.004 -0.004 -0.003
H -237.4 -305.2 114.6 -0.009 0.002 -0.001